## Conformers of OB(O)C[C@@H](c1cccnn1)[C@@H]1NC[C@H]2CCC[C@]21Cl, computed (gas phase, atoms numbered as in the SMILES, hydrogens last, from a machine-learned potential, ±0.4 kJ/mol)

conformer: shape | energy above the lowest (kJ/mol)
- 1: H21-O1-B2-O3 -2°; O1-B2-O3-H22 172°; O1-B2-C4-C5 163°; B2-C4-C5-C6 75°; C4-C5-C6-C7 99°; hydrogen bond O3-H···N11 1.85 Å | 0.00
- 2: H21-O1-B2-O3 172°; O1-B2-O3-H22 177°; O1-B2-C4-C5 -11°; B2-C4-C5-C6 72°; C4-C5-C6-C7 95°; hydrogen bond O1-H···N11 1.88 Å | 14.12
- 3: H21-O1-B2-O3 -10°; O1-B2-O3-H22 177°; O1-B2-C4-C5 -57°; B2-C4-C5-C6 -55°; C4-C5-C6-C7 -151° | 15.87
- 4: H21-O1-B2-O3 8°; O1-B2-O3-H22 176°; O1-B2-C4-C5 106°; B2-C4-C5-C6 -48°; C4-C5-C6-C7 -120° | 25.26